Conformers (calculated, isolated molecules, atoms numbered as in the SMILES, hydrogens last, from a machine-learned potential, ±0.4 kJ/mol):

CS/C=C\C=C\C(=O)O:

{"conformer": "1", "shape": "C1-S2-C3-C4 -180°; C3-C4-C5-C6 -180°; C5-C6-C7-O8 0°; C6-C7-O9-H17 180°", "delta_e_kj_per_mol": 0.0}
{"conformer": "2", "shape": "C1-S2-C3-C4 165°; C3-C4-C5-C6 176°; C5-C6-C7-O8 179°; C6-C7-O9-H17 180°", "delta_e_kj_per_mol": 0.9}
{"conformer": "3", "shape": "C1-S2-C3-C4 179°; C3-C4-C5-C6 -180°; C5-C6-C7-O8 180°; C6-C7-O9-H17 -180°", "delta_e_kj_per_mol": 0.9}

CS/C=C/C=C/C(F)F:

{"conformer": "1", "shape": "C1-S2-C3-C4 -180°; C3-C4-C5-C6 180°; C5-C6-C7-F8 122°", "delta_e_kj_per_mol": 0.0}
{"conformer": "2", "shape": "C1-S2-C3-C4 157°; C3-C4-C5-C6 -180°; C5-C6-C7-F8 -126°", "delta_e_kj_per_mol": 2.4}
{"conformer": "3", "shape": "C1-S2-C3-C4 -154°; C3-C4-C5-C6 28°; C5-C6-C7-F8 119°", "delta_e_kj_per_mol": 10.6}
{"conformer": "4", "shape": "C1-S2-C3-C4 152°; C3-C4-C5-C6 -30°; C5-C6-C7-F8 -125°", "delta_e_kj_per_mol": 13.6}

CS/C=C\C=C/C(F)F:

{"conformer": "1", "shape": "C1-S2-C3-C4 162°; C3-C4-C5-C6 173°; C5-C6-C7-F8 -128°", "delta_e_kj_per_mol": 0.0}
{"conformer": "2", "shape": "C1-S2-C3-C4 173°; C3-C4-C5-C6 177°; C5-C6-C7-F8 121°", "delta_e_kj_per_mol": 0.2}
{"conformer": "3", "shape": "C1-S2-C3-C4 -169°; C3-C4-C5-C6 -58°; C5-C6-C7-F8 127°", "delta_e_kj_per_mol": 12.0}

CS/C=C\C=C\C(F)F:

{"conformer": "1", "shape": "C1-S2-C3-C4 179°; C3-C4-C5-C6 -180°; C5-C6-C7-F8 122°", "delta_e_kj_per_mol": 0.0}
{"conformer": "2", "shape": "C1-S2-C3-C4 163°; C3-C4-C5-C6 177°; C5-C6-C7-F8 126°", "delta_e_kj_per_mol": 3.5}
{"conformer": "3", "shape": "C1-S2-C3-C4 178°; C3-C4-C5-C6 179°; C5-C6-C7-F8 -126°", "delta_e_kj_per_mol": 3.6}
{"conformer": "4", "shape": "C1-S2-C3-C4 -170°; C3-C4-C5-C6 -17°; C5-C6-C7-F8 5°", "delta_e_kj_per_mol": 10.9}

CS/C=C/C=C\C1CCC1:

{"conformer": "1", "shape": "C1-S2-C3-C4 -150°; C3-C4-C5-C6 179°; C5-C6-C7-C8 -128°", "delta_e_kj_per_mol": 0.0}
{"conformer": "2", "shape": "C1-S2-C3-C4 147°; C3-C4-C5-C6 -179°; C5-C6-C7-C8 85°", "delta_e_kj_per_mol": 7.8}
{"conformer": "3", "shape": "C1-S2-C3-C4 161°; C3-C4-C5-C6 -178°; C5-C6-C7-C8 -173°", "delta_e_kj_per_mol": 8.0}
{"conformer": "4", "shape": "C1-S2-C3-C4 -178°; C3-C4-C5-C6 -180°; C5-C6-C7-C8 -178°", "delta_e_kj_per_mol": 8.4}

CS/C=C\C=C/C1CCC1:

{"conformer": "1", "shape": "C1-S2-C3-C4 161°; C3-C4-C5-C6 174°; C5-C6-C7-C8 125°", "delta_e_kj_per_mol": 0.0}
{"conformer": "2", "shape": "C1-S2-C3-C4 -179°; C3-C4-C5-C6 -180°; C5-C6-C7-C8 -179°", "delta_e_kj_per_mol": 7.6}